Enthalpies of homolysis, calculated (isolated molecules, 298.15 K, ±0.02 eV)

CC(=O)CC(=O)CC(O)c1cccs1:

bond  radicals formed                                     enthalpy of homolysis (eV)
C-C   [CH3] (methyl radical) + O=[C]CC(=O)CC(O)c1cccs1    3.721
C-C   C[C]=O (acetyl radical) + [CH2]C(=O)CC(O)c1cccs1    3.333
C-C   [CH2]C(C)=O + O=[C]CC(O)c1cccs1                     3.411
C-C   CC(=O)C[C]=O + [CH2]C(O)c1cccs1                     3.797
C-C   [CH2]C(=O)CC(C)=O + O[CH]c1cccs1                    3.023
C-O   CC(=O)CC(=O)C[CH]c1cccs1 + [OH] (hydroxyl radical)  3.497
C-C   CC(=O)CC(=O)C[CH]O + [c]1cccs1                      4.474
C-H   [CH2]C(=O)CC(=O)CC(O)c1cccs1 + [H] (hydrogen atom)  4.195
C-H   CC(=O)[CH]C(=O)CC(O)c1cccs1 + [H] (hydrogen atom)   3.994
C-H   CC(=O)CC(=O)[CH]C(O)c1cccs1 + [H] (hydrogen atom)   4.119
C-H   CC(=O)CC(=O)C[C](O)c1cccs1 + [H] (hydrogen atom)    3.480
O-H   CC(=O)CC(=O)CC([O])c1cccs1 + [H] (hydrogen atom)    4.683
C-H   CC(=O)CC(=O)CC(O)c1[c]ccs1 + [H] (hydrogen atom)    5.052
C-H   CC(=O)CC(=O)CC(O)c1c[c]cs1 + [H] (hydrogen atom)    4.998
C-H   CC(=O)CC(=O)CC(O)c1cc[c]s1 + [H] (hydrogen atom)    5.114

CC(=O)CC(O)C(C)=O:

bond  radicals formed                              enthalpy of homolysis (eV)
C-C   [CH3] (methyl radical) + CC(=O)C(O)C[C]=O    3.754
C-C   C[C]=O (acetyl radical) + [CH2]C(O)C(C)=O    3.681
C-C   [CH2]C(C)=O + CC(=O)[CH]O                    2.914
C-O   CC(=O)[CH]CC(C)=O + [OH] (hydroxyl radical)  3.892
C-C   CC(=O)C[CH]O + C[C]=O (acetyl radical)       3.465
C-C   CC(=O)CC(O)[C]=O + [CH3] (methyl radical)    3.758
C-H   [CH2]C(=O)CC(O)C(C)=O + [H] (hydrogen atom)  4.184
C-H   CC(=O)[CH]C(O)C(C)=O + [H] (hydrogen atom)   4.052
C-H   CC(=O)C[C](O)C(C)=O + [H] (hydrogen atom)    3.478
O-H   CC(=O)CC([O])C(C)=O + [H] (hydrogen atom)    4.611
C-H   [CH2]C(=O)C(O)CC(C)=O + [H] (hydrogen atom)  4.161

CC(=O)CC(O)C(C)C:

bond  radicals formed                             enthalpy of homolysis (eV)
C-C   [CH3] (methyl radical) + CC(C)C(O)C[C]=O    3.714
C-C   C[C]=O (acetyl radical) + [CH2]C(O)C(C)C    3.732
C-C   [CH2]C(C)=O + CC(C)[CH]O                    3.606
C-O   CC(=O)C[CH]C(C)C + [OH] (hydroxyl radical)  4.245
C-C   CC(=O)C[CH]O + C[CH]C (isopropyl radical)   3.650
C-C   C[CH]C(O)CC(C)=O + [CH3] (methyl radical)   3.850
C-H   [CH2]C(=O)CC(O)C(C)C + [H] (hydrogen atom)  4.180
C-H   CC(=O)[CH]C(O)C(C)C + [H] (hydrogen atom)   4.068
C-H   CC(=O)C[C](O)C(C)C + [H] (hydrogen atom)    4.069
O-H   CC(=O)CC([O])C(C)C + [H] (hydrogen atom)    4.668
C-H   C[C](C)C(O)CC(C)=O + [H] (hydrogen atom)    4.226
C-H   [CH2]C(C)C(O)CC(C)=O + [H] (hydrogen atom)  4.391

CC(=O)CC(O)C(N)=O:

bond  radicals formed                              enthalpy of homolysis (eV)
C-C   [CH3] (methyl radical) + NC(=O)C(O)C[C]=O    3.763
C-C   C[C]=O (acetyl radical) + [CH2]C(O)C(N)=O    3.805
C-C   [CH2]C(C)=O + NC(=O)[CH]O                    3.212
C-O   CC(=O)C[CH]C(N)=O + [OH] (hydroxyl radical)  4.087
C-C   CC(=O)C[CH]O + N[C]=O                        3.728
C-N   CC(=O)CC(O)[C]=O + [NH2] (amino radical)     4.470
C-H   [CH2]C(=O)CC(O)C(N)=O + [H] (hydrogen atom)  4.194
C-H   CC(=O)[CH]C(O)C(N)=O + [H] (hydrogen atom)   3.998
C-H   CC(=O)C[C](O)C(N)=O + [H] (hydrogen atom)    3.676
O-H   CC(=O)CC([O])C(N)=O + [H] (hydrogen atom)    4.666
N-H   CC(=O)CC(O)C([NH])=O + [H] (hydrogen atom)   5.037